**Computed conformers (gas phase, atoms numbered as in the SMILES, hydrogens last, ±0.004 eV)**

c1ccc(CN[C@@H]2SCC[C@@H]3CCCCC[C@@H]32)cc1

conformer: shape | energy above the lowest (eV)
1: C3-C4-C5-N6 98°; C4-C5-N6-C7 -58°; C5-N6-C7-S8 -74°; N6 on C7 equatorial; C12 on C11 equatorial; C16 on C17 axial | 0.000
2: C3-C4-C5-N6 51°; C4-C5-N6-C7 62°; C5-N6-C7-S8 179°; N6 on C7 equatorial; C12 on C11 equatorial; C16 on C17 axial | 0.027
3: C3-C4-C5-N6 -50°; C4-C5-N6-C7 180°; C5-N6-C7-S8 -79°; N6 on C7 equatorial; C12 on C11 equatorial; C16 on C17 axial | 0.028
4: C3-C4-C5-N6 48°; C4-C5-N6-C7 63°; C5-N6-C7-S8 179°; N6 on C7 equatorial; C12 on C11 equatorial; C16 on C17 axial | 0.041
5: C3-C4-C5-N6 121°; C4-C5-N6-C7 -179°; C5-N6-C7-S8 -70° | 0.061

c1ccc(CN[C@@H]2SCC[C@@H]3CCCCC[C@H]32)cc1

1: C3-C4-C5-N6 62°; C4-C5-N6-C7 177°; C5-N6-C7-S8 -66°; N6 on C7 equatorial; C12 on C11 equatorial; C16 on C17 equatorial | 0.000
2: C3-C4-C5-N6 48°; C4-C5-N6-C7 97°; C5-N6-C7-S8 59°; N6 on C7 equatorial; C12 on C11 equatorial; C16 on C17 equatorial | 0.000
3: C3-C4-C5-N6 -53°; C4-C5-N6-C7 -174°; C5-N6-C7-S8 65°; N6 on C7 equatorial; C12 on C11 equatorial; C16 on C17 equatorial | 0.006
4: C3-C4-C5-N6 48°; C4-C5-N6-C7 -178°; C5-N6-C7-S8 -68°; N6 on C7 equatorial; C12 on C11 equatorial; C16 on C17 equatorial | 0.009
5: C3-C4-C5-N6 -55°; C4-C5-N6-C7 -172°; C5-N6-C7-S8 57° | 0.060

c1ccc(CN[C@@H]2SCC[C@H]3CCCCC[C@@H]32)cc1

1: C3-C4-C5-N6 102°; C4-C5-N6-C7 -58°; C5-N6-C7-S8 -71°; N6 on C7 axial; C12 on C11 equatorial; C16 on C17 equatorial | 0.000
2: C3-C4-C5-N6 118°; C4-C5-N6-C7 -180°; C5-N6-C7-S8 -74°; N6 on C7 axial; C12 on C11 equatorial; C16 on C17 equatorial | 0.027
3: C3-C4-C5-N6 -71°; C4-C5-N6-C7 -175°; C5-N6-C7-S8 -73°; N6 on C7 axial; C12 on C11 equatorial; C16 on C17 equatorial | 0.041
4: C3-C4-C5-N6 104°; C4-C5-N6-C7 -177°; C5-N6-C7-S8 -75°; N6 on C7 axial; C12 on C11 equatorial; C16 on C17 equatorial | 0.073
5: C3-C4-C5-N6 42°; C4-C5-N6-C7 101°; C5-N6-C7-S8 -60°; N6 on C7 axial; C12 on C11 equatorial; C16 on C17 equatorial | 0.100

c1ccc(CNc2c[nH]nn2)nc1

1: C3-C4-C5-N6 42°; C4-C5-N6-C7 75°; C5-N6-C7-C8 -19° | 0.000
2: C3-C4-C5-N6 -118°; C4-C5-N6-C7 67°; C5-N6-C7-C8 -157° | 0.002
3: C3-C4-C5-N6 123°; C4-C5-N6-C7 -67°; C5-N6-C7-C8 160° | 0.003
4: C3-C4-C5-N6 -151°; C4-C5-N6-C7 -167°; C5-N6-C7-C8 167° | 0.019
5: C3-C4-C5-N6 154°; C4-C5-N6-C7 166°; C5-N6-C7-C8 22° | 0.038

c1ccc(CNc2ccc3c(c2)CCCCC3)cc1

1: C3-C4-C5-N6 164°; C4-C5-N6-C7 -82°; C5-N6-C7-C8 -162° | 0.000
2: C3-C4-C5-N6 158°; C4-C5-N6-C7 -83°; C5-N6-C7-C8 -160° | 0.000
3: C3-C4-C5-N6 -160°; C4-C5-N6-C7 81°; C5-N6-C7-C8 -19° | 0.002
4: C3-C4-C5-N6 155°; C4-C5-N6-C7 -81°; C5-N6-C7-C8 20° | 0.004
5: C3-C4-C5-N6 70°; C4-C5-N6-C7 172°; C5-N6-C7-C8 21° | 0.014

c1ccc(CNc2cccc3cccnc23)nc1

1: C3-C4-C5-N6 12°; C4-C5-N6-C7 80°; C5-N6-C7-C8 -13° | 0.000
2: C3-C4-C5-N6 127°; C4-C5-N6-C7 -63°; C5-N6-C7-C8 -22° | 0.076